Enthalpies of homolysis, computed (gas phase, 298.15 K, ±1.9 kJ/mol)

**C=C(C)PCCO**

| bond | radicals formed | enthalpy of homolysis (kJ/mol) |
| --- | --- | --- |
| C-C | C=[C]PCCO + [CH3] (methyl radical) | 393.3 |
| C-P | C=[C]C + OCC[PH] | 339.7 |
| C-P | C=C(C)[PH] + [CH2]CO | 287.3 |
| C-C | [CH2]PC(=C)C + [CH2]O | 349.2 |
| C-O | [CH2]CPC(=C)C + [OH] (hydroxyl radical) | 390.7 |
| C-H | [CH]=C(C)PCCO + [H] (hydrogen atom) | 456.0 |
| C-H | [CH2]C(=C)PCCO + [H] (hydrogen atom) | 374.7 |
| P-H | C=C(C)[P]CCO + [H] (hydrogen atom) | 327.5 |
| C-H | C=C(C)P[CH]CO + [H] (hydrogen atom) | 405.6 |
| C-H | C=C(C)PC[CH]O + [H] (hydrogen atom) | 394.1 |
| O-H | C=C(C)PCC[O] + [H] (hydrogen atom) | 441.4 |

**CSN1CCC(O)CC1**

| bond | radicals formed | enthalpy of homolysis (kJ/mol) |
| --- | --- | --- |
| C-S | [CH3] (methyl radical) + OC1CCN([S])CC1 | 242.8 |
| N-S | C[S] + OC1CC[N]CC1 | 260.1 |
| C-O | CSN1CC[CH]CC1 + [OH] (hydroxyl radical) | 400.8 |
| C-H | [CH2]SN1CCC(O)CC1 + [H] (hydrogen atom) | 393.6 |
| C-H | CSN1[CH]CC(O)CC1 + [H] (hydrogen atom) | 388.7 |
| C-H | CSN1C[CH]C(O)CC1 + [H] (hydrogen atom) | 423.4 |
| C-H | CSN1CC[C](O)CC1 + [H] (hydrogen atom) | 394.6 |
| O-H | CSN1CCC([O])CC1 + [H] (hydrogen atom) | 443.4 |